Reaction thermochemistry, computed (isolated molecules, 298.15 K, ±0.03 eV)

{"reaction": "OCc1cc(Cl)no1 + C → CO + Cc1cc(Cl)no1", "type": "exchange of groups with methane", "delta_h_ev": 0.079, "delta_g_ev": 0.003}
{"reaction": "OCc1cc(Cl)no1 + ClCl → OCc1onc(Cl)c1Cl + Cl", "type": "chlorination of the aromatic ring", "delta_h_ev": -1.057, "delta_g_ev": -1.027}
{"reaction": "OCc1cc(Cl)no1 → O=Cc1cc(Cl)no1 + [H][H]", "type": "loss of hydrogen from the alcohol", "delta_h_ev": 0.799, "delta_g_ev": 0.451}
{"reaction": "OCc1cc(Cl)no1 + ClCl → OC(Cl)c1cc(Cl)no1 + Cl", "type": "chlorination of a saturated carbon", "delta_h_ev": -1.316, "delta_g_ev": -1.267}
{"reaction": "OCc1cc(Cl)no1 + O[N+](=O)[O-] → O=[N+]([O-])c1c(Cl)noc1CO + O", "type": "nitration of the aromatic ring with nitric acid", "delta_h_ev": -1.004, "delta_g_ev": -0.901}